## Conformers (computed, gas phase, atoms numbered as in the SMILES, hydrogens last, ±0.4 kJ/mol)

### C#Cc1nc([C@H]([C@H](CCl)[C@H](N)c2ccnc(CN)n2)N(C)C)no1

conformer: shape | energy above the lowest (kJ/mol)
1: N4-C5-C6-C7 66°; C5-C6-C7-C8 176°; C6-C7-C8-Cl9 170°; C6-C7-C10-N11 50°; C7-C10-N11-H31 -80° | 0.0
2: N4-C5-C6-C7 -90°; C5-C6-C7-C8 178°; C6-C7-C8-Cl9 171°; C6-C7-C10-N11 50°; C7-C10-N11-H31 60° | 12.9
3: N4-C5-C6-C7 -143°; C5-C6-C7-C8 -163°; C6-C7-C8-Cl9 -65°; C6-C7-C10-N11 -53°; C7-C10-N11-H31 -69° | 13.8
4: N4-C5-C6-C7 50°; C5-C6-C7-C8 -172°; C6-C7-C8-Cl9 -64°; C6-C7-C10-N11 38°; C7-C10-N11-H31 -147° | 14.3
5: N4-C5-C6-C7 45°; C5-C6-C7-C8 -176°; C6-C7-C8-Cl9 93°; C6-C7-C10-N11 -174°; C7-C10-N11-H31 156° | 25.5

### C#Cc1nc([C@H]([C@H](CCl)[C@@H](N)c2ccnc(CN)n2)N(C)C)no1

1: N4-C5-C6-C7 41°; C5-C6-C7-C8 167°; C6-C7-C8-Cl9 166°; C6-C7-C10-N11 -103°; C7-C10-N11-H31 46°; hydrogen bond N11-H···N4 2.24 Å | 0.0
2: N4-C5-C6-C7 48°; C5-C6-C7-C8 -172°; C6-C7-C8-Cl9 173°; C6-C7-C10-N11 -61°; C7-C10-N11-H31 -59° | 5.0
3: N4-C5-C6-C7 52°; C5-C6-C7-C8 -170°; C6-C7-C8-Cl9 -176°; C6-C7-C10-N11 77°; C7-C10-N11-H31 -162° | 5.9
4: N4-C5-C6-C7 -127°; C5-C6-C7-C8 -159°; C6-C7-C8-Cl9 -66°; C6-C7-C10-N11 -177°; C7-C10-N11-H31 60° | 9.1
5: N4-C5-C6-C7 -104°; C5-C6-C7-C8 173°; C6-C7-C8-Cl9 144°; C6-C7-C10-N11 58°; C7-C10-N11-H31 -74° | 9.4